Conformers, computed (isolated molecules, atoms numbered as in the SMILES, hydrogens last, machine-learned potential, ±0.004 eV)

OCC[C@@H]1CCC[C@H]1O

conformer  shape                                                                                                       energy above the lowest (eV)
1          H10-O1-C2-C3 -66°; O1-C2-C3-C4 -68°; C2-C3-C4-C5 -174°; C7-C8-O9-H23 -177°; hydrogen bond O9-H···O1 1.90 Å  0.000
2          H10-O1-C2-C3 -75°; O1-C2-C3-C4 53°; C2-C3-C4-C5 174°; C7-C8-O9-H23 -69°; hydrogen bond O1-H···O9 2.08 Å     0.006
3          H10-O1-C2-C3 58°; O1-C2-C3-C4 49°; C2-C3-C4-C5 169°; C7-C8-O9-H23 156°; hydrogen bond O9-H···O1 2.02 Å      0.062
4          H10-O1-C2-C3 173°; O1-C2-C3-C4 51°; C2-C3-C4-C5 171°; C7-C8-O9-H23 119°; hydrogen bond O9-H···O1 2.01 Å     0.075
5          H10-O1-C2-C3 -59°; O1-C2-C3-C4 -58°; C2-C3-C4-C5 -63°; C7-C8-O9-H23 -63°                                    0.118

C[C@@H]1NCCCCC[C@@H]1[N+](=O)[O-]

conformer  shape               energy above the lowest (eV)
1          C8-C9-N10-O11 -22°  0.000
2          C8-C9-N10-O11 -23°  0.044
3          C8-C9-N10-O11 160°  0.074
4          C8-C9-N10-O11 -26°  0.082
5          C8-C9-N10-O11 153°  0.085

N#CN1CC[C@@H](c2ccccc2)CC1=O

conformer  shape              energy above the lowest (eV)
1          C5-C6-C7-C8 -124°  0.000
2          C5-C6-C7-C8 75°    0.108
3          C5-C6-C7-C8 -123°  0.112

C/C=C/[C@@H](C=O)C1CC1

conformer  shape                                                   energy above the lowest (eV)
1          C2-C3-C4-C5 -120°; C3-C4-C5-O6 -108°; C3-C4-C7-C8 156°  0.000
2          C2-C3-C4-C5 110°; C3-C4-C5-O6 113°; C3-C4-C7-C8 80°     0.002
3          C2-C3-C4-C5 116°; C3-C4-C5-O6 125°; C3-C4-C7-C8 44°     0.030
4          C2-C3-C4-C5 -26°; C3-C4-C5-O6 116°; C3-C4-C7-C8 81°     0.032
5          C2-C3-C4-C5 -32°; C3-C4-C5-O6 127°; C3-C4-C7-C8 31°     0.046

C/C=C\[C@@H](C=O)C1CC1

conformer  shape                                                  energy above the lowest (eV)
1          C2-C3-C4-C5 76°; C3-C4-C5-O6 -115°; C3-C4-C7-C8 88°    0.000
2          C2-C3-C4-C5 111°; C3-C4-C5-O6 111°; C3-C4-C7-C8 152°   0.014
3          C2-C3-C4-C5 149°; C3-C4-C5-O6 4°; C3-C4-C7-C8 -37°     0.024
4          C2-C3-C4-C5 135°; C3-C4-C5-O6 4°; C3-C4-C7-C8 156°     0.025
5          C2-C3-C4-C5 142°; C3-C4-C5-O6 -130°; C3-C4-C7-C8 -34°  0.027

C=C[C@@H](C#N)N/C=C\CCl

conformer  shape                                                                     energy above the lowest (eV)
1          C1-C2-C3-C4 -3°; C2-C3-N6-C7 168°; C3-N6-C7-C8 164°; C7-C8-C9-Cl10 -67°   0.000
2          C1-C2-C3-C4 0°; C2-C3-N6-C7 -65°; C3-N6-C7-C8 -164°; C7-C8-C9-Cl10 67°    0.006
3          C1-C2-C3-C4 -3°; C2-C3-N6-C7 165°; C3-N6-C7-C8 143°; C7-C8-C9-Cl10 75°    0.013
4          C1-C2-C3-C4 -127°; C2-C3-N6-C7 78°; C3-N6-C7-C8 -164°; C7-C8-C9-Cl10 69°  0.024

19
C=C[C@@H](C#N)N/C=C\CCl conformer 1, 0.000 eV
C 1.1696 -1.3731 2.7460
C 0.8268 -0.2258 2.1678
C 1.1328 0.1483 0.7430
C 1.9432 -0.8900 0.0672
N 2.5600 -1.7039 -0.4749
N -0.1016 0.4374 0.0376
C -0.0073 1.0378 -1.2116
C -1.0082 1.0929 -2.0998
C -2.3524 0.5238 -1.8248
Cl -2.3306 -1.2870 -1.6918
H 1.7193 -2.1362 2.2122
H 0.9063 -1.5694 3.7744
H 0.2692 0.5291 2.7064
H 1.7282 1.0646 0.7401
H -0.7589 -0.3313 0.0733
H 0.9476 1.4976 -1.4310
H -0.8318 1.5720 -3.0500
H -2.7514 0.8633 -0.8716
H -3.0609 0.7500 -2.6123

19
C=C[C@@H](C#N)N/C=C\CCl conformer 2, 0.006 eV
C -2.4824 -1.5600 -1.1224
C -2.0383 -0.3387 -0.8408
C -1.3830 0.0704 0.4525
C -1.2942 -1.0652 1.3973
N -1.2019 -1.9572 2.1273
N -0.0918 0.6925 0.2043
C 0.9087 -0.0950 -0.3546
C 2.2075 0.2326 -0.3477
C 2.7080 1.5000 0.2437
Cl 2.4964 1.5611 2.0480
H -2.9509 -1.7690 -2.0724
H -2.3934 -2.3734 -0.4150
H -2.1232 0.4683 -1.5574
H -2.0070 0.8295 0.9273
H 0.2300 1.2477 0.9852
H 0.5689 -1.0042 -0.8319
H 2.9169 -0.4481 -0.7912
H 3.7678 1.6427 0.0716
H 2.1621 2.3658 -0.1240

19
C=C[C@@H](C#N)N/C=C\CCl conformer 3, 0.013 eV
C -1.8964 -2.2917 -1.3839
C -0.7526 -1.6352 -1.5514
C -0.5343 -0.1823 -1.2276
C -1.7760 0.4678 -0.7516
N -2.7274 0.9761 -0.3349
N 0.5490 -0.0463 -0.2736
C 1.1122 1.2081 -0.0964
C 1.5445 1.7060 1.0697
C 1.3265 1.0223 2.3692
Cl 2.4053 -0.4171 2.5935
H -1.9683 -3.3392 -1.6353
H -2.7818 -1.8038 -0.9996
H 0.1311 -2.1328 -1.9290
H -0.2274 0.3422 -2.1363
H 0.4174 -0.5879 0.5684
H 1.2440 1.7663 -1.0149
H 2.0878 2.6382 1.0622
H 1.5317 1.6752 3.2091
H 0.3145 0.6342 2.4623

19
C=C[C@@H](C#N)N/C=C\CCl conformer 4, 0.024 eV
C 1.4033 -1.2003 -1.3618
C 1.9852 -0.0537 -1.0251
C 1.3239 1.0025 -0.1643
C 1.3713 2.3017 -0.8619
N 1.4238 3.3048 -1.4335
N -0.0365 0.7252 0.2346
C -0.2409 -0.1643 1.2737
C -1.4160 -0.7458 1.5557
C -2.6422 -0.4724 0.7676
Cl -2.5480 -1.1443 -0.9228
H 1.9284 -1.9195 -1.9726
H 0.4003 -1.4499 -1.0443
H 2.9890 0.1816 -1.3577
H 1.9111 1.1262 0.7499
H -0.6759 0.6270 -0.5419
H 0.6285 -0.3551 1.8893
H -1.4698 -1.4345 2.3836
H -3.5247 -0.9218 1.2063
H -2.8108 0.5925 0.6253